# Tautomers, computed (isolated molecules, 298.15 K, from a machine-learned potential, ±1.7 kJ/mol)

{"tautomer_a": "C=C(O)OC1(C)OCCO1", "tautomer_b": "CC(=O)OC1(C)OCCO1", "delta_h_a_to_b_kj_per_mol": -99.0, "delta_g_a_to_b_kj_per_mol": -101.9}
{"tautomer_a": "CC1(C=C(O)O)OCCO1", "tautomer_b": "CC1(CC(=O)O)OCCO1", "delta_h_a_to_b_kj_per_mol": -79.9, "delta_g_a_to_b_kj_per_mol": -79.4}
{"tautomer_a": "C=C(C=C(O)O)C1CO1", "tautomer_b": "C=C(CC(=O)O)C1CO1", "delta_h_a_to_b_kj_per_mol": -78.9, "delta_g_a_to_b_kj_per_mol": -81.3}
{"tautomer_a": "CC(N)=C1CO1", "tautomer_b": "C=C(N)C1CO1", "delta_h_a_to_b_kj_per_mol": -49.1, "delta_g_a_to_b_kj_per_mol": -45.3}
{"tautomer_a": "CC(=N)C1CO1", "tautomer_b": "C=C(N)C1CO1", "delta_h_a_to_b_kj_per_mol": 10.1, "delta_g_a_to_b_kj_per_mol": 12.4}